Computed geometry (isolated molecules, Å, at the energy minimum)

CNc1cnc2c(c1)S[C@H]([N+](=O)[O-])C[C@@]2(C)C(=O)Nc1nccs1, C14H15N5O3S2:

39
CNc1cnc2c(c1)S[C@H]([N+](=O)[O-])C[C@@]2(C)C(=O)Nc1nccs1
O -2.112 -0.233 2.033
H -1.601 3.875 5.192
C 4.746 -0.479 -2.362
O -2.521 -4.432 0.624
C -2.533 0.144 -1.277
C -1.631 0.269 1.030
C -1.408 3.564 4.180
H -2.499 -0.386 -2.228
C -0.833 4.274 3.175
S 0.691 -2.899 0.009
C 2.124 -1.114 -1.348
H 4.976 -0.608 -1.300
H -3.536 0.053 -0.860
H 1.556 2.049 -2.367
H -2.317 1.191 -1.463
H -0.476 5.288 3.253
S -1.830 1.988 3.634
C -1.196 2.414 2.085
C 2.401 0.099 -1.963
C 0.863 -1.339 -0.785
C 1.380 1.067 -1.941
H 5.606 -0.037 -2.856
H -1.974 -2.426 -1.079
C -0.106 -0.339 -0.862
H 3.798 1.350 -2.690
H 4.578 -1.462 -2.801
C -1.908 -1.938 -0.106
N 0.189 0.851 -1.417
O -0.642 -4.825 1.634
H -0.854 -2.254 1.755
N -0.712 3.617 1.974
H -2.890 -1.974 0.361
C -1.513 -0.477 -0.309
N -1.418 -4.109 1.022
C -0.942 -2.697 0.765
N -1.185 1.553 1.003
N 3.598 0.372 -2.585
H 2.877 -1.888 -1.283
H -0.747 1.896 0.155

Rotational constants (GHz): 0.231, 0.164, 0.112

C[C@H](C(=O)O[C@]12CCCO[C@H]1CCCO2)c1nnoc1N, C13H19N3O5:

40
C[C@H](C(=O)O[C@]12CCCO[C@H]1CCCO2)c1nnoc1N
C 1.315 1.148 1.805
H -1.636 -1.009 1.533
H -0.920 -2.175 -3.053
N 3.169 2.827 1.718
O 1.567 -0.879 0.534
H 5.049 -0.867 1.600
H 3.374 -1.109 1.406
H -2.254 -2.556 0.943
N 4.117 -0.574 1.835
C -0.554 -1.174 -3.280
H -3.825 -1.405 -0.555
H -2.335 -0.685 -4.416
C 0.203 -0.617 -2.079
O -1.110 -1.581 -0.382
C -1.970 0.464 -1.389
H 0.114 -1.244 -4.139
C -2.076 -1.520 0.670
H 0.740 2.056 1.632
C -1.729 -0.278 -3.610
H -3.890 1.065 -0.695
O -0.155 0.514 0.078
C 0.951 0.142 0.731
H -1.600 1.456 -1.677
N 4.414 2.938 1.734
H 1.516 -0.351 3.358
C -3.346 -0.822 0.231
C 0.940 0.553 3.169
C -3.009 0.569 -0.290
O -2.595 -0.156 -2.493
H -1.377 0.719 -3.908
C 3.908 0.768 1.762
H 1.160 1.276 3.952
H 0.982 -1.296 -1.746
C -0.754 -0.362 -0.929
H -2.612 1.189 0.515
H -4.033 -0.763 1.076
O 4.958 1.574 1.761
H 0.664 0.338 -2.341
C 2.760 1.521 1.734
H -0.121 0.306 3.209

Rotational constants (GHz): 0.660, 0.170, 0.160

C[C@H](C(=O)O[C@]12CCCO[C@@H]1CCCO2)c1nnoc1N, C13H19N3O5:

40
C[C@H](C(=O)O[C@]12CCCO[C@@H]1CCCO2)c1nnoc1N
H 3.105 1.112 0.875
O 0.102 0.353 -0.445
C 1.185 -2.266 -0.405
H 1.732 -3.075 -0.886
C -2.040 0.491 -2.146
H 4.146 0.180 -1.350
H 1.796 -2.859 1.577
H 2.961 -1.180 0.104
H -3.374 1.483 3.212
H -1.415 1.116 -2.780
H 1.744 2.024 -1.712
C 2.616 1.686 -1.151
H 3.385 0.637 -2.885
C 0.242 -1.397 1.741
H 0.196 -3.442 1.125
H 0.147 -1.554 2.812
H 1.718 2.197 0.775
O 1.045 -0.215 1.616
H -2.351 2.133 2.016
C -2.129 1.078 -0.746
C 2.220 1.367 0.288
H -3.036 0.431 -2.581
N -3.406 -1.024 -0.104
O -4.036 -0.525 1.939
N -4.046 -1.527 0.845
H -1.617 -0.510 -2.123
C 0.875 -2.592 1.054
C -0.793 1.257 -0.043
H -0.754 -1.207 1.331
H 3.351 2.491 -1.168
C -3.355 0.501 1.465
O -0.625 2.079 0.828
O 2.306 -0.648 -1.773
C 1.330 0.141 0.306
C 3.198 0.457 -1.829
H -2.570 2.077 -0.783
N -3.188 1.608 2.232
C -2.950 0.231 0.179
C 2.021 -1.007 -0.441
H 0.265 -2.101 -0.967

Rotational constants (GHz): 0.566, 0.234, 0.218

C[C@H](C(=O)O[C@@]12CCCO[C@@H]1CCCO2)c1nnoc1N, C13H19N3O5:

40
C[C@H](C(=O)O[C@@]12CCCO[C@@H]1CCCO2)c1nnoc1N
N 1.870 -4.026 1.088
O 0.478 -4.154 1.564
C 1.252 0.340 -2.420
N -1.086 -2.776 2.554
H 1.376 0.665 3.935
C -1.401 3.275 -1.071
C 0.473 1.491 -1.810
C -1.519 2.706 -2.466
O -0.330 2.018 -2.852
H -0.376 -0.456 -3.573
H 0.112 -1.633 -0.802
H 2.290 -0.307 1.797
H -2.225 1.701 0.173
H -0.540 3.943 -1.030
H 0.353 -0.758 4.135
H 0.836 -1.662 -3.131
N 2.209 -2.840 1.288
H -1.417 -1.822 2.522
H 1.154 2.258 -1.426
C 0.214 0.056 1.497
O -0.922 0.084 1.911
C -0.526 -1.173 -1.563
O -1.207 -0.047 -0.988
H -0.821 2.496 0.864
C 1.347 -0.652 2.215
H -1.765 -3.477 2.312
H -2.283 3.871 -0.838
O 0.620 0.569 0.331
H 1.770 0.709 -3.305
C 1.213 -2.102 1.865
C 0.291 -0.786 -2.778
H -1.670 3.486 -3.210
H -2.364 2.011 -2.512
H 2.002 -0.006 -1.708
C -0.385 1.012 -0.630
H -1.318 -1.872 -1.814
H 2.111 -0.923 4.206
C 0.147 -2.957 2.016
C 1.292 -0.399 3.718
C -1.257 2.135 -0.065

Rotational constants (GHz): 0.608, 0.219, 0.192